# Conformers (computed, gas phase, atoms numbered as in the SMILES, hydrogens last, from a machine-learned potential, ±0.004 eV)

## COC(=O)[C@@H]1CC[C@@H]1[Si](C)(C)CCc1ccnnc1

| conformer | shape | relative energy (eV) |
| --- | --- | --- |
| 1 | C1-O2-C3-O4 0°; O2-C3-C5-C6 -160°; C7-C8-Si9-C10 77°; C8-Si9-C12-C13 -173°; Si9-C12-C13-C14 -177° | 0.000 |
| 2 | C1-O2-C3-O4 1°; O2-C3-C5-C6 -170°; C7-C8-Si9-C10 78°; C8-Si9-C12-C13 -86°; Si9-C12-C13-C14 -64° | 0.003 |
| 3 | C1-O2-C3-O4 1°; O2-C3-C5-C6 -167°; C7-C8-Si9-C10 -163°; C8-Si9-C12-C13 -86°; Si9-C12-C13-C14 -65° | 0.009 |
| 4 | C1-O2-C3-O4 0°; O2-C3-C5-C6 -160°; C7-C8-Si9-C10 -166°; C8-Si9-C12-C13 -171°; Si9-C12-C13-C14 -63° | 0.022 |
| 5 | C1-O2-C3-O4 0°; O2-C3-C5-C6 -160°; C7-C8-Si9-C10 -43°; C8-Si9-C12-C13 179°; Si9-C12-C13-C14 179° | 0.030 |

## C/C([SiH3])=C/C1CC1

| conformer | shape | relative energy (eV) |
| --- | --- | --- |
| 1 | C2-C4-C5-C6 119° | 0.000 |
| 2 | C2-C4-C5-C6 -23° | 0.106 |

## N[C@@H]1O[C@H]1c1ccco1

| conformer | shape | relative energy (eV) |
| --- | --- | --- |
| 1 | H10-N1-C2-O3 -82°; O3-C4-C5-C6 -128° | 0.000 |
| 2 | H10-N1-C2-O3 174°; O3-C4-C5-C6 11° | 0.116 |

## O=C[C@@H]1C[C@@H](NC(=O)n2ncnn2)C[C@@H]2CSC[C@H](S)N[C@@H]21

| conformer | shape | relative energy (eV) |
| --- | --- | --- |
| 1 | O1-C2-C3-C4 131°; C4-C5-N6-C7 -73°; C5-N6-C7-O8 4°; N6-C7-N9-N10 1°; C18-C19-S20-H38 -64°; C2 on C3 equatorial; N6 on C5 axial; C16 on C15 equatorial; N21 on C22 axial | 0.000 |
| 2 | O1-C2-C3-C4 130°; C4-C5-N6-C7 -74°; C5-N6-C7-O8 2°; N6-C7-N9-N10 178°; C18-C19-S20-H38 -55°; C2 on C3 equatorial; N6 on C5 axial; C16 on C15 equatorial; N21 on C22 axial; hydrogen bond N21-H···O1 2.24 Å | 0.065 |
| 3 | O1-C2-C3-C4 20°; C4-C5-N6-C7 -74°; C5-N6-C7-O8 3°; N6-C7-N9-N10 0°; C18-C19-S20-H38 85°; C2 on C3 equatorial; N6 on C5 axial; C16 on C15 equatorial; N21 on C22 axial | 0.112 |
| 4 | O1-C2-C3-C4 -7°; C4-C5-N6-C7 -163°; C5-N6-C7-O8 0°; N6-C7-N9-N10 0°; C18-C19-S20-H38 -55°; C2 on C3 axial; N6 on C5 equatorial; C16 on C15 axial; N21 on C22 equatorial | 0.146 |
| 5 | O1-C2-C3-C4 12°; C4-C5-N6-C7 -75°; C5-N6-C7-O8 2°; N6-C7-N9-N10 180°; C18-C19-S20-H38 37°; C2 on C3 equatorial; N6 on C5 axial; C16 on C15 equatorial; N21 on C22 axial | 0.175 |